Proton affinities of N#CN1CCC(C(F)(F)F)C1, computed (isolated molecules, 298.15 K, ±0.02 eV):

{"ion_formed": "[NH+]#CN1CCC(C(F)(F)F)C1", "atom": "N", "proton_affinity_ev": 8.865}
{"ion_formed": "N#C[NH+]1CCC(C(F)(F)F)C1", "atom": "N", "proton_affinity_ev": 8.195}